**Electron affinities of radicals, calculated (gas phase, 298.15 K, ±0.5 kcal/mol)**

radical: anion; electron affinity (kcal/mol)
[CH2]S(=O)(=O)OCC(O)CN: [CH2-]S(=O)(=O)OCC(O)CN; 60.7
CS(=O)(=O)OCC([O])CN: CS(=O)(=O)OCC([O-])CN; 60.3
CSCC([O])CBr: CSCC([O-])CBr; 65.3
CSCC([O])CC#N: CSCC([O-])CC#N; 66.0
CSCC(O)[CH]C#N: CSCC(O)[CH-]C#N; 42.4